**Torsional profiles of N=CCN (computed, isolated molecules, the rest relaxed at each angle, atoms numbered as in the SMILES, hydrogens last, machine-learned potential, ±0.1 kcal/mol)**

N1-C2-C3-N4 angle (degrees)  torsional energy (kcal/mol)
0                            0.0
60                           2.9
120                          1.6
180                          2.9
240                          1.6
300                          2.9